## Bond dissociation enthalpies (calculated, gas phase, 298.15 K, from a machine-learned potential, ±2 kJ/mol)

### CN(C)CC(O)CN(C)C

bond: radicals formed, bond dissociation enthalpy (kJ/mol)
C-C: [CH2]N(C)C + CN(C)C[CH]O, 320
C-N: [CH3] (methyl radical) + C[N]CC(O)CN(C)C, 328
C-N: C[N]C + [CH2]C(O)CN(C)C, 333
C-H: CN(C)C[C](O)CN(C)C + [H] (hydrogen atom), 383
C-H: CN(C)[CH]C(O)CN(C)C + [H] (hydrogen atom), 384
C-H: [CH2]N(C)CC(O)CN(C)C + [H] (hydrogen atom), 387
C-O: CN(C)C[CH]CN(C)C + [OH] (hydroxyl radical), 406
O-H: CN(C)CC([O])CN(C)C + [H] (hydrogen atom), 440

### C=Cc1ccc2nc(Cl)[nH]c2c1

N-H: C=Cc1ccc2c(c1)[N]C(Cl)=N2 + [H] (hydrogen atom), 395
C-Cl: C=Cc1ccc2n[c][nH]c2c1 + [Cl] (chlorine atom), 413
C-H: C=[C]c1ccc2nc(Cl)[nH]c2c1 + [H] (hydrogen atom), 432
C-H: [CH]=Cc1ccc2nc(Cl)[nH]c2c1 + [H] (hydrogen atom), 464
C-H: C=Cc1[c]cc2nc(Cl)[nH]c2c1 + [H] (hydrogen atom), 471
C-H: C=Cc1[c]c2[nH]c(Cl)nc2cc1 + [H] (hydrogen atom), 475
C-H: C=Cc1c[c]c2nc(Cl)[nH]c2c1 + [H] (hydrogen atom), 480
C-C: [CH]=C (vinyl radical) + Clc1nc2cc[c]cc2[nH]1, 487